Reaction enthalpies from bond strengths, computed (isolated molecules, 298.15 K, bond dissociation enthalpies in kJ/mol, ±2 kJ/mol):

COCCCCOC(C)=O + hydrogen sulfide, S -> CC(=O)OCCS + CCOC; broken C-C in COCCCCOC(C)=O 382.7, S-H in hydrogen sulfide, S 380.5; formed C-S in CC(=O)OCCS 316.9, C-H in CCOC 428.9; ΔH 763.2 - 745.8 = 17.4 kJ/mol

COCCCCc1ccc(N)cc1 + water, O -> methanol, CO + Nc1ccc(CCCCO)cc1; broken C-O in COCCCCc1ccc(N)cc1 349.4, O-H in water, O 496.4; formed C-O in methanol, CO 384.1, O-H in Nc1ccc(CCCCO)cc1 437.3; ΔH 845.8 - 821.4 = 24.4 kJ/mol

COCCCN(C)C + chloromethane, CCl -> CCN(C)C + COCCCl; broken C-C in COCCCN(C)C 342.9, C-Cl in chloromethane, CCl 349.7; formed C-C in CCN(C)C 339.8, C-Cl in COCCCl 354.7; ΔH 692.6 - 694.5 = -1.9 kJ/mol

COCCCNC(C)=O + water, O -> acetic acid, CC(=O)O + COCCCN; broken C-N in COCCCNC(C)=O 405.8, O-H in water, O 496.4; formed C-O in acetic acid, CC(=O)O 457.5, N-H in COCCCN 414.1; ΔH 902.2 - 871.6 = 30.6 kJ/mol